Electron affinities of radicals (calculated, isolated molecules, 298.15 K, ±2 kJ/mol)

radical,anion,electron affinity (kJ/mol)
CC(CN)CC[NH],CC(CN)CC[NH-],81.2
CC(C[NH])c1ccc(N)cc1,CC(C[NH-])c1ccc(N)cc1,86.2
CC(C[NH])c1ccco1,CC(C[NH-])c1ccco1,92.8
CC(C[NH])CF,CC(C[NH-])CF,94.3
CC(C[NH])CN,CC(C[NH-])CN,100.0
CC(C[NH])CCN,CC(C[NH-])CCN,102.7
CC(C[NH])c1ccc(F)cc1,CC(C[NH-])c1ccc(F)cc1,106.0
CC(C[NH])c1cccs1,CC(C[NH-])c1cccs1,110.1
CC(C[NH])c1ccc(C#N)cc1,CC(C[NH-])c1ccc(C#N)cc1,135.2
CC(C[NH])S(C)=O,CC(C[NH-])S(C)=O,138.0
C[C](CN)S(C)=O,C[C-](CN)S(C)=O,146.5
CC(C[NH])CS(C)(=O)=O,CC(C[NH-])CS(C)(=O)=O,152.0
CC(CN)c1ccc([NH])cc1,CC(CN)c1ccc([NH-])cc1,163.9
[CH2]S(=O)C(C)CN,[CH2-]S(=O)C(C)CN,183.1
CC([CH]S(C)(=O)=O)CN,CC([CH-]S(C)(=O)=O)CN,202.0
CC(CN)C[S],CC(CN)C[S-],205.5
CC(CN)CCC[O],CC(CN)CCC[O-],215.1
[CH2]S(=O)(=O)CC(C)CN,[CH2-]S(=O)(=O)CC(C)CN,224.3